**Conformers, calculated (gas phase, atoms numbered as in the SMILES, hydrogens last, ±0.004 eV)**

CS(=O)(=O)[C@H]1C=C(B(O)O)C1

conformer: shape, relative energy (eV)
1: C1-S2-C5-C6 -48°; C6-C7-B8-O9 -8°; C7-B8-O9-H17 -2°; C7-B8-O10-H18 180°, 0.000
2: C1-S2-C5-C6 -45°; C6-C7-B8-O9 2°; C7-B8-O9-H17 180°; C7-B8-O10-H18 180°, 0.101
3: C1-S2-C5-C6 69°; C6-C7-B8-O9 -10°; C7-B8-O9-H17 -1°; C7-B8-O10-H18 -2°, 0.105
4: C1-S2-C5-C6 71°; C6-C7-B8-O9 -173°; C7-B8-O9-H17 -1°; C7-B8-O10-H18 3°, 0.105
5: C1-S2-C5-C6 70°; C6-C7-B8-O9 180°; C7-B8-O9-H17 -180°; C7-B8-O10-H18 180°, 0.111

CS(=O)(=O)[C@H]1C=C(CC#N)C1

1: C1-S2-C5-C6 -173°; C6-C7-C8-C9 -127°, 0.000
2: C1-S2-C5-C6 -46°; C6-C7-C8-C9 119°, 0.021
3: C1-S2-C5-C6 -47°; C6-C7-C8-C9 -125°, 0.050

CS(=O)(=O)[C@H]1C=C([N+](=O)[O-])C1

1: C1-S2-C5-C6 -174°; C6-C7-N8-O9 -180°, 0.000
2: C1-S2-C5-C6 -45°; C6-C7-N8-O9 3°, 0.014

CS(=O)(=O)[C@H]1C=C([SiH3])C1

1: C1-S2-C5-C6 -46°, 0.000
2: C1-S2-C5-C6 -173°, 0.000

C[S@](=O)C1=C[C@H](C(=O)O)C1

1: C1-S2-C4-C5 118°; C5-C6-C7-O8 -93°; C6-C7-O9-H16 -177°, 0.000
2: C1-S2-C4-C5 119°; C5-C6-C7-O8 134°; C6-C7-O9-H16 -180°, 0.041
3: C1-S2-C4-C5 -16°; C5-C6-C7-O8 -97°; C6-C7-O9-H16 -178°, 0.075
4: C1-S2-C4-C5 -17°; C5-C6-C7-O8 -4°; C6-C7-O9-H16 178°, 0.078

C[S@](=O)C1=C[C@H]([SiH3])C1

1: C1-S2-C4-C5 119°, 0.000
2: C1-S2-C4-C5 -19°, 0.047